**Enthalpies of isomers, computed (gas phase, 298.15 K, ±0.9 kJ/mol)**

C12H19NO2:

{"isomer": "CO/C(Cc1ccco1)=N\\CC(C)(C)C", "relative_enthalpy_kj_per_mol": 18}
{"isomer": "CO/C(Cc1ccco1)=N/CC(C)(C)C", "relative_enthalpy_kj_per_mol": 0}

C7H15NO:

{"isomer": "CC(C)[C@@H]1O[C@@H]1N(C)C", "relative_enthalpy_kj_per_mol": 2}
{"isomer": "CC(C)[C@@H]1O[C@H]1N(C)C", "relative_enthalpy_kj_per_mol": 0}